**Bond strengths, computed (gas phase, 298.15 K, ±0.5 kcal/mol)**

C#CCN(C)C(=O)CC=C:

bond: radicals formed, bond dissociation enthalpy (kcal/mol)
- C-H: [C]#CCN(C)C(=O)CC=C + [H], 133.0
- C-C: [C]#C + [CH2]N(C)C(=O)CC=C, 115.0
- C-H: [CH]=CCC(=O)N(C)CC#C + [H], 111.1
- C-H: C#CCN(C)C(=O)C[C]=C + [H], 107.7
- C-C: C#CCN(C)C([CH2])=O + [CH]=C, 97.1
- C-H: C#CCN([CH2])C(=O)CC=C + [H], 93.3
- C-N: C#CC[N]C + C=CC[C]=O, 91.2
- C-N: C#CC[N]C(=O)CC=C + [CH3], 90.0
- C-H: C#CCN(C)C(=O)[CH]C=C + [H], 82.5
- C-H: C#C[CH]N(C)C(=O)CC=C + [H], 82.1
- C-N: C#C[CH2] + C=CCC(=O)[N]C, 77.3
- C-C: C#CCN(C)[C]=O + [CH2]C=C, 70.7

C#CCN(C)C(=O)CCN:

- C-H: [C]#CCN(C)C(=O)CCN + [H], 132.9
- C-C: [C]#C + [CH2]N(C)C(=O)CCN, 114.8
- N-H: C#CCN(C)C(=O)CC[NH] + [H], 100.9
- C-H: C#CCN(C)C(=O)[CH]CN + [H], 97.2
- C-H: C#CCN([CH2])C(=O)CCN + [H], 93.1
- C-H: C#CCN(C)C(=O)C[CH]N + [H], 92.7
- C-N: C#CC[N]C + NCC[C]=O, 92.2
- C-N: C#CC[N]C(=O)CCN + [CH3], 90.3
- C-C: C#CCN(C)[C]=O + [CH2]CN, 87.9
- C-N: C#CCN(C)C(=O)C[CH2] + [NH2], 87.6
- C-H: C#C[CH]N(C)C(=O)CCN + [H], 84.8
- C-C: C#CCN(C)C([CH2])=O + [CH2]N, 81.3
- C-N: C#C[CH2] + C[N]C(=O)CCN, 77.2